Proton affinities (computed, isolated molecules, 298.15 K, ±2 kJ/mol)

CCc1cccc(NC(=O)CBr)c1

ion formed: atom; proton affinity (kJ/mol)
CCc1cccc(NC(=[OH+])CBr)c1: O; 871

CCc1cccc(NC(=O)CC(=O)O)c1

CCc1cccc(NC(=[OH+])CC(=O)O)c1: O; 902

CCc1cccc(NC(=O)CC(C)(C)C)c1

CCc1cccc(NC(=[OH+])CC(C)(C)C)c1: O; 918

CCc1cccc(NC(=O)CC(F)(F)F)c1

CCc1cccc(NC(=[OH+])CC(F)(F)F)c1: O; 864

CCc1cccc(NC(=O)CF)c1

CCc1cccc(NC(=[OH+])CF)c1: O; 876

CCc1cccc(NC(=O)CN)c1

CCc1cccc(NC(=[OH+])CN)c1: O; 921
CCc1cccc(NC(=O)C[NH3+])c1: N; 920